## Calculated heats of reaction (gas phase, 298.15 K, from a machine-learned potential, ±3 kJ/mol)

reaction: reaction enthalpy (kJ/mol) | ΔG (kJ/mol)
N#Cc1ccc(C(N)=O)o1 + methane (C) -> hydrogen cyanide (C#N) + Cc1ccc(C(N)=O)o1: 11.1 | 7.1
N#Cc1ccc(C(N)=O)o1 + chlorine (ClCl) -> N#Cc1cc(Cl)c(C(N)=O)o1 + hydrogen chloride (Cl): -96.2 | -94.7
N#Cc1ccc(C(N)=O)o1 + water (O) -> ammonia (N) + N#Cc1ccc(C(=O)O)o1: 17.6 | 19.2
N#Cc1ccc(C(N)=O)o1 + water (O) -> NC(=O)c1ccc(C(N)=O)o1: -90.5 | -45.8
N#Cc1ccc(C(N)=O)o1 + nitric acid (O[N+](=O)[O-]) -> N#Cc1oc(C(N)=O)cc1[N+](=O)[O-] + water (O): -86.7 | -81.5
N#Cc1ccc(C(N)=O)o1 + nitric acid (O[N+](=O)[O-]) -> N#Cc1cc([N+](=O)[O-])c(C(N)=O)o1 + water (O): -81.5 | -73.4
N#Cc1ccc(C(N)=O)o1 + methane (C) -> Cc1ccc(C#N)o1 + formamide (NC=O): 25.2 | 15.2
N#Cc1ccc(C(N)=O)o1 + chlorine (ClCl) -> N#Cc1oc(C(N)=O)cc1Cl + hydrogen chloride (Cl): -102.6 | -100.9
N#Cc1ccc(C2CC2)o1 + hydrogen ([H][H]) -> CC(C)c1ccc(C#N)o1: -157.6 | -124.7
N#Cc1ccc(C2CC2)o1 + nitric acid (O[N+](=O)[O-]) -> N#Cc1cc([N+](=O)[O-])c(C2CC2)o1 + water (O): -112.6 | -106.8
N#Cc1ccc(C2CC2)o1 + chlorine (ClCl) -> N#Cc1ccc(C2CC2Cl)o1 + hydrogen chloride (Cl): -117.3 | -115.1
N#Cc1ccc(C2CC2)o1 + hydrogen ([H][H]) -> CCCc1ccc(C#N)o1: -153.3 | -120.7
N#Cc1ccc(C2CC2)o1 + chlorine (ClCl) -> N#Cc1ccc(C2(Cl)CC2)o1 + hydrogen chloride (Cl): -111.0 | -107.9
N#Cc1ccc(C2CC2)o1 + water (O) -> NC(=O)c1ccc(C2CC2)o1: -90.6 | -45.4
N#Cc1ccc(C2CC2)o1 + methane (C) -> hydrogen cyanide (C#N) + Cc1ccc(C2CC2)o1: 21.2 | 18.4
N#Cc1ccc(C2CC2)o1 + chlorine (ClCl) -> N#Cc1cc(Cl)c(C2CC2)o1 + hydrogen chloride (Cl): -104.5 | -101.8
N#Cc1ccc(CN)o1 + water (O) -> NCc1ccc(C(N)=O)o1: -90.5 | -44.6
N#Cc1ccc(CN)o1 + methane (C) -> hydrogen cyanide (C#N) + Cc1ccc(CN)o1: 19.1 | 16.5
N#Cc1ccc(CN)o1 + nitric acid (O[N+](=O)[O-]) -> N#Cc1cc([N+](=O)[O-])c(CN)o1 + water (O): -107.1 | -99.8
N#Cc1ccc(CN)o1 + methane (C) -> methylamine (CN) + Cc1ccc(C#N)o1: 14.0 | 6.1
N#Cc1ccc(CN)o1 + chlorine (ClCl) -> N#Cc1oc(CN)cc1Cl + hydrogen chloride (Cl): -105.0 | -103.3
N#Cc1ccc(CN)o1 + nitric acid (O[N+](=O)[O-]) -> N#Cc1oc(CN)cc1[N+](=O)[O-] + water (O): -93.5 | -88.1
N#Cc1ccc(CN)o1 + chlorine (ClCl) -> N#Cc1ccc(C(N)Cl)o1 + hydrogen chloride (Cl): -132.6 | -129.1
N#Cc1ccc(CN)o1 + chlorine (ClCl) -> N#Cc1cc(Cl)c(CN)o1 + hydrogen chloride (Cl): -106.4 | -104.6
N#Cc1ccc(OP(=O)(O)O)o1 + nitric acid (O[N+](=O)[O-]) -> N#Cc1cc([N+](=O)[O-])c(OP(=O)(O)O)o1 + water (O): -109.3 | -99.2
N#Cc1ccc(OP(=O)(O)O)o1 + water (O) -> N#Cc1ccc(O)o1 + phosphoric acid (O=P(O)(O)O): -15.1 | -20.2
N#Cc1ccc(OP(=O)(O)O)o1 + chlorine (ClCl) -> N#Cc1oc(OP(=O)(O)O)cc1Cl + hydrogen chloride (Cl): -104.3 | -101.9
N#Cc1ccc(OP(=O)(O)O)o1 + chlorine (ClCl) -> N#Cc1cc(Cl)c(OP(=O)(O)O)o1 + hydrogen chloride (Cl): -97.5 | -94.7
N#Cc1ccc(OP(=O)(O)O)o1 + nitric acid (O[N+](=O)[O-]) -> N#Cc1oc(OP(=O)(O)O)cc1[N+](=O)[O-] + water (O): -90.0 | -83.8
N#Cc1ccc(OP(=O)(O)O)o1 + methane (C) -> hydrogen cyanide (C#N) + Cc1ccc(OP(=O)(O)O)o1: 16.1 | 12.9
N#Cc1ccc(OP(=O)(O)O)o1 + water (O) -> NC(=O)c1ccc(OP(=O)(O)O)o1: -93.9 | -48.5
NC(=O)c1ccc(C(F)(F)F)o1 + nitric acid (O[N+](=O)[O-]) -> NC(=O)c1cc([N+](=O)[O-])c(C(F)(F)F)o1 + water (O): -82.3 | -75.4
NC(=O)c1ccc(C(F)(F)F)o1 + methane (C) -> Cc1ccc(C(F)(F)F)o1 + formamide (NC=O): 26.9 | 16.7
NC(=O)c1ccc(C(F)(F)F)o1 + chlorine (ClCl) -> NC(=O)c1cc(Cl)c(C(F)(F)F)o1 + hydrogen chloride (Cl): -95.5 | -93.2
NC(=O)c1ccc(C(F)(F)F)o1 + nitric acid (O[N+](=O)[O-]) -> NC(=O)c1oc(C(F)(F)F)cc1[N+](=O)[O-] + water (O): -85.0 | -76.4
NC(=O)c1ccc(C(F)(F)F)o1 + methane (C) -> Cc1ccc(C(N)=O)o1 + fluoroform (FC(F)F): -2.4 | -11.5
NC(=O)c1ccc(C(F)(F)F)o1 + chlorine (ClCl) -> NC(=O)c1oc(C(F)(F)F)cc1Cl + hydrogen chloride (Cl): -97.5 | -95.6
NC(=O)c1ccc(C(F)(F)F)o1 + water (O) -> ammonia (N) + O=C(O)c1ccc(C(F)(F)F)o1: 16.9 | 18.7
NC(=O)c1ccc(N)o1 + methane (C) -> Cc1ccc(N)o1 + formamide (NC=O): 39.0 | 28.6
NC(=O)c1ccc(N)o1 + chlorine (ClCl) -> NC(=O)c1oc(N)cc1Cl + hydrogen chloride (Cl): -104.9 | -105.2
NC(=O)c1ccc(N)o1 + nitric acid (O[N+](=O)[O-]) -> NC(=O)c1cc([N+](=O)[O-])c(N)o1 + water (O): -137.2 | -131.0
NC(=O)c1ccc(N)o1 + chlorine (ClCl) -> NC(=O)c1cc(Cl)c(N)o1 + hydrogen chloride (Cl): -111.4 | -110.3
NC(=O)c1ccc(N)o1 + water (O) -> ammonia (N) + Nc1ccc(C(=O)O)o1: 8.6 | 10.5
NC(=O)c1ccc(N)o1 + nitric acid (O[N+](=O)[O-]) -> NC(=O)c1oc(N)cc1[N+](=O)[O-] + water (O): -103.0 | -94.9
NC(=O)c1ccc(N[N+](=O)[O-])o1 + water (O) -> ammonia (N) + O=C(O)c1ccc(N[N+](=O)[O-])o1: 17.2 | 19.1
NC(=O)c1ccc(N[N+](=O)[O-])o1 + nitric acid (O[N+](=O)[O-]) -> NC(=O)c1cc([N+](=O)[O-])c(N[N+](=O)[O-])o1 + water (O): -105.5 | -98.7
NC(=O)c1ccc(N[N+](=O)[O-])o1 + chlorine (ClCl) -> NC(=O)c1oc(N[N+](=O)[O-])cc1Cl + hydrogen chloride (Cl): -96.4 | -94.4
NC(=O)c1ccc(N[N+](=O)[O-])o1 + nitric acid (O[N+](=O)[O-]) -> NC(=O)c1oc(N[N+](=O)[O-])cc1[N+](=O)[O-] + water (O): -87.6 | -79.3
NC(=O)c1ccc(N[N+](=O)[O-])o1 + methane (C) -> Cc1ccc(N[N+](=O)[O-])o1 + formamide (NC=O): 27.1 | 16.5
NC(=O)c1ccc(N[N+](=O)[O-])o1 + chlorine (ClCl) -> NC(=O)c1cc(Cl)c(N[N+](=O)[O-])o1 + hydrogen chloride (Cl): -106.2 | -104.2
NC(=O)c1ccc(O)o1 + methane (C) -> Cc1ccc(O)o1 + formamide (NC=O): 35.3 | 27.7
NC(=O)c1ccc(O)o1 + chlorine (ClCl) -> NC(=O)c1oc(O)cc1Cl + hydrogen chloride (Cl): -105.9 | -101.5
NC(=O)c1ccc(O)o1 + nitric acid (O[N+](=O)[O-]) -> NC(=O)c1oc(O)cc1[N+](=O)[O-] + water (O): -101.4 | -89.6
NC(=O)c1ccc(O)o1 + chlorine (ClCl) -> NC(=O)c1cc(Cl)c(O)o1 + hydrogen chloride (Cl): -109.2 | -104.4
NC(=O)c1ccc(O)o1 + nitric acid (O[N+](=O)[O-]) -> NC(=O)c1cc([N+](=O)[O-])c(O)o1 + water (O): -138.3 | -126.1
NC(=O)c1ccc(O)o1 + water (O) -> ammonia (N) + O=C(O)c1ccc(O)o1: 7.5 | 13.2
NC(=O)c1ccc([N+](=O)[O-])o1 + water (O) -> ammonia (N) + O=C(O)c1ccc([N+](=O)[O-])o1: 19.7 | 21.0
NC(=O)c1ccc([N+](=O)[O-])o1 + nitric acid (O[N+](=O)[O-]) -> NC(=O)c1oc([N+](=O)[O-])cc1[N+](=O)[O-] + water (O): -76.6 | -69.0
NC(=O)c1ccc([N+](=O)[O-])o1 + chlorine (ClCl) -> NC(=O)c1cc(Cl)c([N+](=O)[O-])o1 + hydrogen chloride (Cl): -94.5 | -92.6
NC(=O)c1ccc([N+](=O)[O-])o1 + 3 hydrogen ([H][H]) -> NC(=O)c1ccc(N)o1 + 2 water (O): -485.6 | -472.8
NC(=O)c1ccc([N+](=O)[O-])o1 + nitric acid (O[N+](=O)[O-]) -> NC(=O)c1cc([N+](=O)[O-])c([N+](=O)[O-])o1 + water (O): -63.8 | -58.7
NC(=O)c1ccc([N+](=O)[O-])o1 + methane (C) -> Cc1ccc([N+](=O)[O-])o1 + formamide (NC=O): 25.0 | 14.6
NC(=O)c1ccc([N+](=O)[O-])o1 + chlorine (ClCl) -> NC(=O)c1oc([N+](=O)[O-])cc1Cl + hydrogen chloride (Cl): -95.9 | -94.2
NCc1ccc(C(F)F)o1 + chlorine (ClCl) -> NCc1ccc(C(F)(F)Cl)o1 + hydrogen chloride (Cl): -120.3 | -116.3
NCc1ccc(C(F)F)o1 + chlorine (ClCl) -> NCc1cc(Cl)c(C(F)F)o1 + hydrogen chloride (Cl): -107.8 | -106.0
NCc1ccc(C(F)F)o1 + methane (C) -> methylamine (CN) + Cc1ccc(C(F)F)o1: 17.9 | 9.7
NCc1ccc(C(F)F)o1 + chlorine (ClCl) -> NCc1oc(C(F)F)cc1Cl + hydrogen chloride (Cl): -109.1 | -107.3
NCc1ccc(C(F)F)o1 + nitric acid (O[N+](=O)[O-]) -> NCc1cc([N+](=O)[O-])c(C(F)F)o1 + water (O): -105.7 | -99.8
NCc1ccc(C(F)F)o1 + methane (C) -> Cc1ccc(CN)o1 + FCF: 10.6 | 3.1
NCc1ccc(C(F)F)o1 + nitric acid (O[N+](=O)[O-]) -> NCc1oc(C(F)F)cc1[N+](=O)[O-] + water (O): -113.2 | -105.8
NCc1ccc(C(F)F)o1 + chlorine (ClCl) -> NC(Cl)c1ccc(C(F)F)o1 + hydrogen chloride (Cl): -134.9 | -131.3
NCc1ccc(CN)o1 + methane (C) -> methylamine (CN) + Cc1ccc(CN)o1: 15.8 | 5.9
NCc1ccc(CN)o1 + chlorine (ClCl) -> NCc1ccc(C(N)Cl)o1 + hydrogen chloride (Cl): -137.8 | -135.8
NCc1ccc(CN)o1 + chlorine (ClCl) -> NCc1cc(Cl)c(CN)o1 + hydrogen chloride (Cl): -112.5 | -112.9
NCc1ccc(CN)o1 + nitric acid (O[N+](=O)[O-]) -> NCc1cc([N+](=O)[O-])c(CN)o1 + water (O): -121.1 | -115.7
NCc1ccc(CO)o1 + nitric acid (O[N+](=O)[O-]) -> NCc1oc(CO)cc1[N+](=O)[O-] + water (O): -119.0 | -111.9
NCc1ccc(CO)o1 + chlorine (ClCl) -> NC(Cl)c1ccc(CO)o1 + hydrogen chloride (Cl): -137.1 | -133.8
NCc1ccc(CO)o1 + chlorine (ClCl) -> NCc1oc(CO)cc1Cl + hydrogen chloride (Cl): -111.5 | -110.0
NCc1ccc(CO)o1 -> NCc1ccc(C=O)o1 + hydrogen ([H][H]): 62.3 | 27.6
NCc1ccc(CO)o1 + methane (C) -> methylamine (CN) + Cc1ccc(CO)o1: 15.4 | 7.2
NCc1ccc(CO)o1 + nitric acid (O[N+](=O)[O-]) -> NCc1cc([N+](=O)[O-])c(CO)o1 + water (O): -123.9 | -115.4
NCc1ccc(CO)o1 + chlorine (ClCl) -> NCc1ccc(C(O)Cl)o1 + hydrogen chloride (Cl): -132.5 | -129.0
NCc1ccc(CO)o1 + chlorine (ClCl) -> NCc1cc(Cl)c(CO)o1 + hydrogen chloride (Cl): -112.0 | -110.3